Conformers, calculated (isolated molecules, atoms numbered as in the SMILES, hydrogens last, from a machine-learned potential, ±0.4 kJ/mol):

CO[C@H]1C[C@H](NC(=O)c2ccccc2)S[C@@]2(S(N)(=O)=O)CCN[C@@H]12:

conformer: shape | energy above the lowest (kJ/mol)
1: C1-O2-C3-C4 -50°; C4-C5-N6-C7 95°; C5-N6-C7-O8 0°; N6-C7-C9-C10 -169°; S15-C16-S17-N18 59°; O2 on C3 equatorial; N6 on C5 axial; S17 on C16 axial; C21 on C16 equatorial; N23 on C24 axial; hydrogen bond N6-H···O19 1.92 Å | 0.0
2: C1-O2-C3-C4 69°; C4-C5-N6-C7 142°; C5-N6-C7-O8 -14°; N6-C7-C9-C10 153°; S15-C16-S17-N18 178°; hydrogen bond N6-H···O20 2.15 Å; hydrogen bond N23-H···O2 2.14 Å | 0.5
3: C1-O2-C3-C4 154°; C4-C5-N6-C7 143°; C5-N6-C7-O8 -5°; N6-C7-C9-C10 -26°; S15-C16-S17-N18 -70° | 15.0
4: C1-O2-C3-C4 69°; C4-C5-N6-C7 147°; C5-N6-C7-O8 -4°; N6-C7-C9-C10 -26°; S15-C16-S17-N18 49° | 15.4

CO[C@H]1C[C@@H](NC(=O)c2ccccc2)S[C@]2(S(N)(=O)=O)CCN[C@H]12:

1: C1-O2-C3-C4 82°; C4-C5-N6-C7 -158°; C5-N6-C7-O8 14°; N6-C7-C9-C10 -161°; S15-C16-S17-N18 -52°; hydrogen bond N6-H···O19 2.10 Å | 0.0
2: C1-O2-C3-C4 80°; C4-C5-N6-C7 -144°; C5-N6-C7-O8 14°; N6-C7-C9-C10 25°; S15-C16-S17-N18 179°; hydrogen bond N6-H···O20 2.08 Å | 9.3
3: C1-O2-C3-C4 66°; C4-C5-N6-C7 -77°; C5-N6-C7-O8 3°; N6-C7-C9-C10 179°; S15-C16-S17-N18 -168°; hydrogen bond N6-H···O19 1.95 Å; hydrogen bond N18-H···N23 2.21 Å | 16.7
4: C1-O2-C3-C4 84°; C4-C5-N6-C7 177°; C5-N6-C7-O8 -125°; N6-C7-C9-C10 -152°; S15-C16-S17-N18 -42°; hydrogen bond N6-H···O20 2.00 Å; hydrogen bond N18-H···O8 2.06 Å | 19.1
5: C1-O2-C3-C4 84°; C4-C5-N6-C7 -146°; C5-N6-C7-O8 13°; N6-C7-C9-C10 -155°; S15-C16-S17-N18 -177°; hydrogen bond N6-H···O20 2.13 Å | 19.5

CO[C@H]1C[C@@H](NN)C[C@H](CO)[C@]1(F)[N+](=O)[O-]:

1: C1-O2-C3-C4 85°; C4-C5-N6-N7 -70°; C5-N6-N7-H25 -87°; C8-C9-C10-O11 -69°; C9-C10-O11-H32 -85°; O2 on C3 equatorial; N6 on C5 equatorial; C10 on C9 axial; F13 on C12 axial; N14 on C12 equatorial; hydrogen bond O11-H···O15 2.17 Å | 0.0
2: C1-O2-C3-C4 88°; C4-C5-N6-N7 -177°; C5-N6-N7-H25 150°; C8-C9-C10-O11 156°; C9-C10-O11-H32 86°; O2 on C3 equatorial; N6 on C5 equatorial; C10 on C9 axial; F13 on C12 axial; N14 on C12 equatorial; hydrogen bond O11-H···O15 2.08 Å | 2.4
3: C1-O2-C3-C4 90°; C4-C5-N6-N7 -175°; C5-N6-N7-H25 86°; C8-C9-C10-O11 54°; C9-C10-O11-H32 170°; O2 on C3 equatorial; N6 on C5 equatorial; C10 on C9 axial; F13 on C12 axial; N14 on C12 equatorial | 7.3
4: C1-O2-C3-C4 141°; C4-C5-N6-N7 -161°; C5-N6-N7-H25 86°; C8-C9-C10-O11 -50°; C9-C10-O11-H32 -92°; O2 on C3 axial; N6 on C5 axial; C10 on C9 equatorial; F13 on C12 equatorial; N14 on C12 axial; hydrogen bond O11-H···O16 2.19 Å | 7.7
5: C1-O2-C3-C4 145°; C4-C5-N6-N7 -64°; C5-N6-N7-H25 -79°; C8-C9-C10-O11 -33°; C9-C10-O11-H32 -59°; O2 on C3 axial; N6 on C5 axial; C10 on C9 equatorial; F13 on C12 equatorial; N14 on C12 axial; hydrogen bond N6-H···O2 2.19 Å; hydrogen bond O11-H···O16 2.01 Å | 15.4

CO[C@H]1C[C@@H](NN)C[C@@H](CO)[C@]1(F)[N+](=O)[O-]:

1: C1-O2-C3-C4 80°; C4-C5-N6-N7 -71°; C5-N6-N7-H25 153°; C8-C9-C10-O11 52°; C9-C10-O11-H32 66°; O2 on C3 equatorial; N6 on C5 equatorial; C10 on C9 equatorial; F13 on C12 axial; N14 on C12 equatorial | 0.0
2: C1-O2-C3-C4 87°; C4-C5-N6-N7 -72°; C5-N6-N7-H25 -31°; C8-C9-C10-O11 -62°; C9-C10-O11-H32 -180°; O2 on C3 equatorial; N6 on C5 equatorial; C10 on C9 equatorial; F13 on C12 axial; N14 on C12 equatorial | 2.7
3: C1-O2-C3-C4 79°; C4-C5-N6-N7 68°; C5-N6-N7-H25 -150°; C8-C9-C10-O11 52°; C9-C10-O11-H32 66°; O2 on C3 equatorial; N6 on C5 equatorial; C10 on C9 equatorial; F13 on C12 axial; N14 on C12 equatorial | 3.0
4: C1-O2-C3-C4 80°; C4-C5-N6-N7 -70°; C5-N6-N7-H25 152°; C8-C9-C10-O11 -62°; C9-C10-O11-H32 -79°; O2 on C3 equatorial; N6 on C5 equatorial; C10 on C9 equatorial; F13 on C12 axial; N14 on C12 equatorial | 3.7
5: C1-O2-C3-C4 82°; C4-C5-N6-N7 -175°; C5-N6-N7-H25 152°; C8-C9-C10-O11 -60°; C9-C10-O11-H32 -176°; O2 on C3 equatorial; N6 on C5 equatorial; C10 on C9 equatorial; F13 on C12 axial; N14 on C12 equatorial | 4.0

CO[C@H]1C[C@H](NN)CC[C@@](N)(CNP(C)C)N1:

1: C1-O2-C3-C4 161°; C4-C5-N6-N7 159°; C5-N6-N7-H26 -29°; C9-C10-N11-H32 48°; C9-C10-C12-N13 -177° | 0.0
2: C1-O2-C3-C4 168°; C4-C5-N6-N7 75°; C5-N6-N7-H26 29°; C9-C10-N11-H32 177°; C9-C10-C12-N13 -65° | 17.0
3: C1-O2-C3-C4 81°; C4-C5-N6-N7 165°; C5-N6-N7-H26 -28°; C9-C10-N11-H32 162°; C9-C10-C12-N13 -175° | 19.9
4: C1-O2-C3-C4 69°; C4-C5-N6-N7 70°; C5-N6-N7-H26 82°; C9-C10-N11-H32 52°; C9-C10-C12-N13 60° | 23.3
5: C1-O2-C3-C4 157°; C4-C5-N6-N7 -65°; C5-N6-N7-H26 -84°; C9-C10-N11-H32 66°; C9-C10-C12-N13 -61° | 23.6

CO[C@H]1C[C@@H](NN)CC[C@@](N)(CNP(C)C)N1:

1: C1-O2-C3-C4 170°; C4-C5-N6-N7 -170°; C5-N6-N7-H26 -32°; C9-C10-N11-H32 163°; C9-C10-C12-N13 -178° | 0.0
2: C1-O2-C3-C4 173°; C4-C5-N6-N7 -68°; C5-N6-N7-H26 -30°; C9-C10-N11-H32 -55°; C9-C10-C12-N13 68° | 0.0
3: C1-O2-C3-C4 169°; C4-C5-N6-N7 -61°; C5-N6-N7-H26 -35°; C9-C10-N11-H32 179°; C9-C10-C12-N13 -63° | 3.6
4: C1-O2-C3-C4 170°; C4-C5-N6-N7 -162°; C5-N6-N7-H26 29°; C9-C10-N11-H32 60°; C9-C10-C12-N13 56°; hydrogen bond N13-H···O2 2.00 Å | 5.6
5: C1-O2-C3-C4 -66°; C4-C5-N6-N7 60°; C5-N6-N7-H26 -93°; C9-C10-N11-H32 -170°; C9-C10-C12-N13 -172° | 11.3